Computed bond dissociation enthalpies of C#Cc1cncc(CN)c1 (isolated molecules, 298.15 K, ±2 kJ/mol):

| bond | radicals formed | bond dissociation enthalpy (kJ/mol) |
| --- | --- | --- |
| C-N | C#Cc1cncc([CH2])c1 + [NH2] (amino radical) | 309 |
| C-H | C#Cc1cncc([CH]N)c1 + [H] (hydrogen atom) | 334 |
| C-C | C#Cc1c[c]cnc1 + [CH2]N | 403 |
| N-H | C#Cc1cncc(C[NH])c1 + [H] (hydrogen atom) | 419 |
| C-H | C#Cc1cn[c]c(CN)c1 + [H] (hydrogen atom) | 448 |
| C-H | C#Cc1[c]ncc(CN)c1 + [H] (hydrogen atom) | 453 |
| C-H | C#Cc1[c]c(CN)cnc1 + [H] (hydrogen atom) | 475 |
| C-H | [C]#Cc1cncc(CN)c1 + [H] (hydrogen atom) | 549 |
| C-C | [C]#C + NCc1c[c]cnc1 | 584 |